Calculated conformers (isolated molecules, atoms numbered as in the SMILES, hydrogens last, machine-learned potential, ±0.1 kcal/mol):

CP(C)[C@]1(N)O[C@H]2O[C@@H](CSc3cncnn3)C[C@@H](C#N)[C@@H]2O1:

conformer,shape,ΔE (kcal/mol)
1,C1-P2-C4-N5 -56°; P2-C4-N5-H30 -176°; O8-C9-C10-S11 -73°; C9-C10-S11-C12 -78°; C10-S11-C12-C13 -179°; O6 on C7 equatorial; C10 on C9 equatorial; C20 on C19 equatorial; O23 on C22 equatorial,0.00
2,C1-P2-C4-N5 -55°; P2-C4-N5-H30 44°; O8-C9-C10-S11 -69°; C9-C10-S11-C12 -79°; C10-S11-C12-C13 -179°; O6 on C7 equatorial; C10 on C9 equatorial; C20 on C19 equatorial; O23 on C22 equatorial,1.07
3,C1-P2-C4-N5 -177°; P2-C4-N5-H30 -56°; O8-C9-C10-S11 -59°; C9-C10-S11-C12 87°; C10-S11-C12-C13 -159°; O6 on C7 equatorial; C10 on C9 equatorial; C20 on C19 equatorial; O23 on C22 equatorial,1.94
4,C1-P2-C4-N5 69°; P2-C4-N5-H30 -174°; O8-C9-C10-S11 -173°; C9-C10-S11-C12 178°; C10-S11-C12-C13 180°; O6 on C7 equatorial; C10 on C9 equatorial; C20 on C19 equatorial; O23 on C22 equatorial,1.97
5,C1-P2-C4-N5 46°; P2-C4-N5-H30 63°; O8-C9-C10-S11 -172°; C9-C10-S11-C12 179°; C10-S11-C12-C13 180°; O6 on C7 equatorial; C10 on C9 equatorial; C20 on C19 equatorial; O23 on C22 equatorial,2.62

CP(C)[C@]1(NC#N)CSN[C@]1(O)Cl:

conformer,shape,ΔE (kcal/mol)
1,C1-P2-C4-N5 73°; P2-C4-N5-C6 -155°; N10-C11-O12-H24 -40°,0.00
2,C1-P2-C4-N5 -52°; P2-C4-N5-C6 -98°; N10-C11-O12-H24 -34°; hydrogen bond N5-H···O12 1.96 Å,0.86
3,C1-P2-C4-N5 68°; P2-C4-N5-C6 -162°; N10-C11-O12-H24 -64°,1.03
4,C1-P2-C4-N5 41°; P2-C4-N5-C6 47°; N10-C11-O12-H24 177°,1.34

CP(C)[C@]1(NC(=O)c2ccc[nH]2)S[C@H]1OC(F)(F)F:

conformer,shape,ΔE (kcal/mol)
1,C1-P2-C4-N5 93°; P2-C4-N5-C6 -72°; C4-N5-C6-O7 9°; N5-C6-C8-C9 -2°; S13-C14-O15-C16 -89°,0.00
2,C1-P2-C4-N5 67°; P2-C4-N5-C6 86°; C4-N5-C6-O7 -10°; N5-C6-C8-C9 1°; S13-C14-O15-C16 -93°,1.34
3,C1-P2-C4-N5 63°; P2-C4-N5-C6 -90°; C4-N5-C6-O7 8°; N5-C6-C8-C9 -1°; S13-C14-O15-C16 176°,1.69
4,C1-P2-C4-N5 -179°; P2-C4-N5-C6 -76°; C4-N5-C6-O7 7°; N5-C6-C8-C9 -2°; S13-C14-O15-C16 -91°,2.39
5,C1-P2-C4-N5 -171°; P2-C4-N5-C6 -75°; C4-N5-C6-O7 8°; N5-C6-C8-C9 -3°; S13-C14-O15-C16 -175°,3.46

CP(C)[C@]1(NC(=O)c2ccc[nH]2)S[C@@H]1OC(F)(F)F:

conformer,shape,ΔE (kcal/mol)
1,C1-P2-C4-N5 -44°; P2-C4-N5-C6 93°; C4-N5-C6-O7 4°; N5-C6-C8-C9 1°; S13-C14-O15-C16 92°,0.00
2,C1-P2-C4-N5 177°; P2-C4-N5-C6 100°; C4-N5-C6-O7 7°; N5-C6-C8-C9 1°; S13-C14-O15-C16 91°,0.97
3,C1-P2-C4-N5 -39°; P2-C4-N5-C6 93°; C4-N5-C6-O7 6°; N5-C6-C8-C9 1°; S13-C14-O15-C16 -174°,1.08
4,C1-P2-C4-N5 167°; P2-C4-N5-C6 91°; C4-N5-C6-O7 6°; N5-C6-C8-C9 0°; S13-C14-O15-C16 -176°,2.61
5,C1-P2-C4-N5 62°; P2-C4-N5-C6 -95°; C4-N5-C6-O7 1°; N5-C6-C8-C9 -1°; S13-C14-O15-C16 172°,2.76

CP(C)[C@]1(NC[C@@H]2C[C@H](CC(=O)c3ncon3)C2)NCO[C@H]1Br:

conformer,shape,ΔE (kcal/mol)
1,C1-P2-C4-N5 153°; P2-C4-N5-C6 59°; C4-N5-C6-C7 170°; N5-C6-C7-C8 52°; C8-C9-C10-C11 64°,0.00
2,C1-P2-C4-N5 -154°; P2-C4-N5-C6 -62°; C4-N5-C6-C7 -178°; N5-C6-C7-C8 -67°; C8-C9-C10-C11 -174°,0.88
3,C1-P2-C4-N5 66°; P2-C4-N5-C6 42°; C4-N5-C6-C7 170°; N5-C6-C7-C8 52°; C8-C9-C10-C11 -176°,2.14
4,C1-P2-C4-N5 -161°; P2-C4-N5-C6 -144°; C4-N5-C6-C7 -176°; N5-C6-C7-C8 172°; C8-C9-C10-C11 -55°,2.80
5,C1-P2-C4-N5 176°; P2-C4-N5-C6 -144°; C4-N5-C6-C7 -178°; N5-C6-C7-C8 -67°; C8-C9-C10-C11 69°,3.05

CP(C)[C@]1(NC[C@@H]2C[C@H](CC(=O)c3ncon3)C2)NCO[C@@H]1Br:

conformer,shape,ΔE (kcal/mol)
1,C1-P2-C4-N5 -70°; P2-C4-N5-C6 66°; C4-N5-C6-C7 143°; N5-C6-C7-C8 49°; C8-C9-C10-C11 -170°,0.00
2,C1-P2-C4-N5 40°; P2-C4-N5-C6 -175°; C4-N5-C6-C7 180°; N5-C6-C7-C8 55°; C8-C9-C10-C11 -172°,1.33
3,C1-P2-C4-N5 -71°; P2-C4-N5-C6 63°; C4-N5-C6-C7 157°; N5-C6-C7-C8 -66°; C8-C9-C10-C11 -174°,1.95
4,C1-P2-C4-N5 -59°; P2-C4-N5-C6 -158°; C4-N5-C6-C7 173°; N5-C6-C7-C8 -66°; C8-C9-C10-C11 -174°,3.01
5,C1-P2-C4-N5 -59°; P2-C4-N5-C6 -157°; C4-N5-C6-C7 179°; N5-C6-C7-C8 174°; C8-C9-C10-C11 66°,3.35